Heats of reaction, calculated (gas phase, 298.15 K, machine-learned potential, ±0.7 kcal/mol)

reaction                                                                                                               type                                             heat of reaction (kcal/mol)  ΔG (kcal/mol)
CS(=O)(=O)C(N)C(=O)OCCO + water (O) ⇌ CS(=O)(=O)C(N)C(=O)O + ethylene glycol (OCCO)                                    hydrolysis of the C(=O)-O bond                   4.9                          2.7
CS(=O)(=O)C(N)C(=O)OCCO + chlorine (ClCl) ⇌ CS(=O)(=O)C(N)(Cl)C(=O)OCCO + hydrogen chloride (Cl)                       chlorination of a saturated carbon               -25.0                        -24.4
CS(=O)(=O)C(N)C(=O)OCCO + methane (C) ⇌ CCOC(=O)C(N)S(C)(=O)=O + methanol (CO)                                         exchange of groups with methane                  5.7                          2.7
CS(=O)(=O)C(N)C(=O)OCCO ⇌ CS(=O)(=O)C(N)C(=O)OCC=O + hydrogen ([H][H])                                                 loss of hydrogen from the alcohol                20.7                         11.3
CS(=O)(=O)C(N)C(=O)OCCO + methane (C) ⇌ ethanol (CCO) + COC(=O)C(N)S(C)(=O)=O                                          exchange of groups with methane                  5.9                          2.5
CS(=O)(=O)C(N)C(=O)OCCO + chlorine (ClCl) ⇌ NC(C(=O)OCCO)S(=O)(=O)CCl + hydrogen chloride (Cl)                         chlorination of a saturated carbon               -24.6                        -23.7
CS(=O)(=O)C(N)C(=O)OCCO ⇌ C=COC(=O)C(N)S(C)(=O)=O + water (O)                                                          loss of water                                    10.4                         -1.8
CS(=O)(=O)C(N)C(=O)OCCc1ccccc1 + chlorine (ClCl) ⇌ CS(=O)(=O)C(N)C(=O)OCCc1cccc(Cl)c1 + hydrogen chloride (Cl)         chlorination of the aromatic ring                -29.7                        -28.4
CS(=O)(=O)C(N)C(=O)OCCc1ccccc1 + nitric acid (O[N+](=O)[O-]) ⇌ CS(=O)(=O)C(N)C(=O)OCCc1ccccc1[N+](=O)[O-] + water (O)  nitration of the aromatic ring with nitric acid  -28.1                        -25.7
CS(=O)(=O)C(N)C(=O)OCCc1ccccc1 + chlorine (ClCl) ⇌ CS(=O)(=O)C(N)C(=O)OCCc1ccccc1Cl + hydrogen chloride (Cl)           chlorination of the aromatic ring                -29.5                        -28.3
CS(=O)(=O)C(N)C(=O)OCCc1ccccc1 + methane (C) ⇌ CC(N)S(C)(=O)=O + O=COCCc1ccccc1                                        exchange of groups with methane                  5.4                          2.2
CS(=O)(=O)C(N)C(=O)OCCc1ccccc1 + water (O) ⇌ CS(=O)(=O)C(N)C(=O)O + (2-hydroxyethyl)benzene (OCCc1ccccc1)              hydrolysis of the C(=O)-O bond                   5.1                          3.0
CS(=O)(=O)C(N)C(=O)OCCc1ccccc1 + chlorine (ClCl) ⇌ NC(C(=O)OCCc1ccccc1)S(=O)(=O)CCl + hydrogen chloride (Cl)           chlorination of a saturated carbon               -20.7                        -20.2
CS(=O)(=O)C(N)C(=O)OCCc1ccccc1 + chlorine (ClCl) ⇌ CS(=O)(=O)C(N)(Cl)C(=O)OCCc1ccccc1 + hydrogen chloride (Cl)         chlorination of a saturated carbon               -26.2                        -25.2
CS(=O)(=O)C(N)C(=O)OCCc1ccccc1 + methane (C) ⇌ CC(=O)OCCc1ccccc1 + CS(=O)(=O)CN                                        exchange of groups with methane                  2.0                          -2.1
CS(=O)(=O)C(N)C(=O)OCCl + chlorine (ClCl) ⇌ CS(=O)(=O)C(N)(Cl)C(=O)OCCl + hydrogen chloride (Cl)                       chlorination of a saturated carbon               -25.5                        -24.5
CS(=O)(=O)C(N)C(=O)OCCl + water (O) ⇌ CS(=O)(=O)C(N)C(=O)OCO + hydrogen chloride (Cl)                                  exchange of chlorine for hydroxyl                -3.1                         -2.2
CS(=O)(=O)C(N)C(=O)OCCl + methane (C) ⇌ CC(N)S(C)(=O)=O + O=COCCl                                                      exchange of groups with methane                  5.7                          3.0
CS(=O)(=O)C(N)C(=O)OCCl + chlorine (ClCl) ⇌ CS(=O)(=O)C(N)C(=O)OC(Cl)Cl + hydrogen chloride (Cl)                       chlorination of a saturated carbon               -24.5                        -23.6
CS(=O)(=O)C(N)C(=O)OCCl + water (O) ⇌ CS(=O)(=O)C(N)C(=O)O + OCCl                                                      hydrolysis of the C(=O)-O bond                   0.3                          -1.0
CS(=O)(=O)C(N)C(=O)OCCl + methane (C) ⇌ CC(=O)OCCl + CS(=O)(=O)CN                                                      exchange of groups with methane                  1.7                          -2.1
CS(=O)(=O)C(N)C(=O)OCS + water (O) ⇌ CS(=O)(=O)C(N)C(=O)O + OCS                                                        hydrolysis of the C(=O)-O bond                   3.8                          2.1
CS(=O)(=O)C(N)C(=O)OCS + chlorine (ClCl) ⇌ CS(=O)(=O)C(N)(Cl)C(=O)OCS + hydrogen chloride (Cl)                         chlorination of a saturated carbon               -26.0                        -25.2
CS(=O)(=O)C(N)C(=O)OCS + methane (C) ⇌ CC(N)S(C)(=O)=O + O=COCS                                                        exchange of groups with methane                  5.0                          2.5
CS(=O)(=O)C(N)C(=O)OCS + chlorine (ClCl) ⇌ CS(=O)(=O)C(N)C(=O)OC(S)Cl + hydrogen chloride (Cl)                         chlorination of a saturated carbon               -24.5                        -24.0
CS(=O)(=O)C(N)C(=O)OCS + methane (C) ⇌ CC(=O)OCS + CS(=O)(=O)CN                                                        exchange of groups with methane                  1.1                          -2.4
CS(=O)(=O)COC(=O)C(N)C#N + chlorine (ClCl) ⇌ N#CC(N)C(=O)OCS(=O)(=O)CCl + hydrogen chloride (Cl)                       chlorination of a saturated carbon               -20.9                        -19.9
CS(=O)(=O)COC(=O)C(N)C#N + water (O) ⇌ CS(=O)(=O)COC(=O)C(N)C(N)=O                                                     addition of water to the C≡N bond                -25.3                        -13.2
CS(=O)(=O)COC(=O)C(N)C#N + chlorine (ClCl) ⇌ CS(=O)(=O)COC(=O)C(N)(Cl)C#N + hydrogen chloride (Cl)                     chlorination of a saturated carbon               -26.5                        -25.6
CS(=O)(=O)COC(=O)C(N)C#N + methane (C) ⇌ CC(N)C#N + CS(=O)(=O)COC=O                                                    exchange of groups with methane                  4.2                          2.0
CS(=O)(=O)COC(=O)C(N)C#N + methane (C) ⇌ CC(=O)OCS(C)(=O)=O + N#CCN                                                    exchange of groups with methane                  -1.2                         -4.0
CS(=O)(=O)COC(=O)C(N)C#N + water (O) ⇌ CS(=O)(=O)CO + N#CC(N)C(=O)O                                                    hydrolysis of the C(=O)-O bond                   -0.2                         -2.1
CS(=O)(=O)COC(=O)C(N)C(=O)O + methane (C) ⇌ CC(N)C(=O)OCS(C)(=O)=O + formic acid (O=CO)                                exchange of groups with methane                  6.9                          3.9
CS(=O)(=O)COC(=O)C(N)C(=O)O + chlorine (ClCl) ⇌ CS(=O)(=O)C(Cl)OC(=O)C(N)C(=O)O + hydrogen chloride (Cl)               chlorination of a saturated carbon               -23.1                        -23.0
CS(=O)(=O)COC(=O)C(N)C(=O)O + methane (C) ⇌ acetic acid (CC(=O)O) + CS(=O)(=O)COC(=O)CN                                exchange of groups with methane                  2.5                          -2.1
CS(=O)(=O)COC(=O)C(N)C(=O)O + methanol (CO) ⇌ COC(=O)C(N)C(=O)OCS(C)(=O)=O + water (O)                                 esterification with methanol                     -4.6                         -3.8
CS(=O)(=O)COC(=O)C(N)C(=O)O + methylamine (CN) ⇌ CNC(=O)C(N)C(=O)OCS(C)(=O)=O + water (O)                              condensation of the acid with methylamine        -8.6                         -8.5
CS(=O)(=O)COC(=O)C(N)C(=O)O + water (O) ⇌ CS(=O)(=O)CO + NC(C(=O)O)C(=O)O                                              hydrolysis of the C(=O)-O bond                   -1.8                         -3.5
CS(=O)(=O)COC(=O)C(N)C(=O)O + chlorine (ClCl) ⇌ NC(C(=O)O)C(=O)OCS(=O)(=O)CCl + hydrogen chloride (Cl)                 chlorination of a saturated carbon               -19.5                        -19.4
CS(=O)(=O)COC(=O)C(N)C(=O)O ⇌ CS(=O)(=O)COC(=O)CN + carbon dioxide (O=C=O)                                             loss of carbon dioxide                           -6.6                         -19.2